# Computed enthalpies of isomers (isolated molecules, 298.15 K, machine-learned potential, ±0.9 kJ/mol)

## C6H9ClOS

| isomer | ΔH relative to the lowest isomer listed (kJ/mol) |
| --- | --- |
| C[S@@](=O)/C=C/C=C/CCl | 0.0 |
| C[S@@](=O)/C=C/C=C\CCl | 5.2 |
| C[S@@](=O)/C=C\C=C\CCl | 9.3 |
| C[S@@](=O)/C=C\C=C/CCl | 19.0 |

## C8H14OS

| isomer | ΔH relative to the lowest isomer listed (kJ/mol) |
| --- | --- |
| CS[C@@H]1CC[C@H](C(C)=O)C1 | 0.0 |
| CS[C@@H]1CC[C@@H](C(C)=O)C1 | 1.6 |

## C16H13N5O2

| isomer | ΔH relative to the lowest isomer listed (kJ/mol) |
| --- | --- |
| C#CC(=C)c1cc(/N=C/c2cccnn2)c(NC(N)=O)cc1O | 0.0 |
| C#CC(=C)c1cc(/N=C\c2cccnn2)c(NC(N)=O)cc1O | 19.0 |

## C13H19FN2O4S

| isomer | ΔH relative to the lowest isomer listed (kJ/mol) |
| --- | --- |
| CS(=O)(=O)[C@@H](C(=O)C1CCCC1)c1[nH]ccc1[C@H](F)NO | 0.0 |
| CS(=O)(=O)[C@@H](C(=O)C1CCCC1)c1[nH]ccc1[C@@H](F)NO | 1.6 |

## C7H14N2O2

| isomer | ΔH relative to the lowest isomer listed (kJ/mol) |
| --- | --- |
| CO[C@@H]1CCC[C@@H](C(N)=O)N1 | 0.0 |
| CO[C@@H]1CCC[C@H](C(N)=O)N1 | 3.3 |

## C8H12S

| isomer | ΔH relative to the lowest isomer listed (kJ/mol) |
| --- | --- |
| C=C(C)/C(=C/S)C1CC1 | 0.0 |
| C=C(C)/C(=C\S)C1CC1 | 8.4 |